# Calculated dissociation curves (isolated molecules, molecules kept rigid in the shapes that they have in contact, zero with the same shapes far apart, ±0.004 eV)

## CCCC and CN(C)C, C···N

| distance (Å) | energy (eV) |
| --- | --- |
| 3.08 | -0.063 |
| 3.28 | -0.118 |
| 3.48 | -0.131 |
| 3.68 | -0.124 |
| 3.88 | -0.108 |
| 4.18 | -0.083 |
| 4.48 | -0.061 |
| 4.98 | -0.036 |
| 5.48 | -0.021 |
| 6.48 | -0.008 |
| 7.48 | -0.004 |
| 9.48 | -0.001 |

## CO[SiH2]CC#N and C=O, Si···O

| distance (Å) | energy (eV) |
| --- | --- |
| 2.43 | -0.215 |
| 2.63 | -0.304 |
| 2.83 | -0.326 |
| 3.03 | -0.311 |
| 3.23 | -0.281 |
| 3.53 | -0.228 |
| 3.83 | -0.180 |
| 4.33 | -0.119 |
| 4.83 | -0.080 |
| 5.83 | -0.038 |
| 6.83 | -0.020 |
| 8.83 | -0.008 |

## CNC(C)=O and C#N, O···H

| distance (Å) | energy (eV) |
| --- | --- |
| 1.54 | -0.161 |
| 1.74 | -0.320 |
| 1.94 | -0.355 |
| 2.14 | -0.336 |
| 2.34 | -0.298 |
| 2.64 | -0.237 |
| 2.94 | -0.185 |
| 3.44 | -0.125 |
| 3.94 | -0.087 |
| 4.94 | -0.047 |
| 5.94 | -0.028 |
| 7.94 | -0.013 |